Computed positions (Å), a relaxed molecule. Atoms in the order of the SMILES, hydrogens last

FC(F)[C@@H](F)CC1CC1

atom x y z
F1 -1.968 1.570 -2.208
C2 -1.083 0.804 -1.532
F3 -0.044 0.546 -2.371
C4 -0.561 1.567 -0.332
F5 -1.650 1.772 0.502
C6 0.526 0.840 0.430
C7 0.104 -0.513 0.938
C8 1.164 -1.510 1.302
C9 0.317 -1.731 0.079
H10 -1.566 -0.134 -1.268
H11 -0.220 2.544 -0.679
H12 1.395 0.739 -0.223
H13 0.820 1.481 1.263
H14 -0.780 -0.512 1.560
H15 2.193 -1.216 1.150
H16 0.994 -2.145 2.157
H17 -0.422 -2.516 0.115
H18 0.780 -1.583 -0.885

Bonds of each atom but hydrogen, with their lengths:
F1: C2 1.352
C2: F1 1.352, F3 1.360, C4 1.515, H10 1.088
F3: C2 1.360
C4: C2 1.515, F5 1.387, C6 1.514, H11 1.091
F5: C4 1.387
C6: C4 1.514, C7 1.506, H12 1.092, H13 1.091
C7: C6 1.506, C8 1.500, C9 1.506, H14 1.081
C8: C7 1.500, C9 1.504, H15 1.081, H16 1.078
C9: C7 1.506, C8 1.504, H17 1.079, H18 1.080